Bond dissociation enthalpy by substituent (computed, isolated molecules, 298.15 K, ±0.5 kcal/mol):

substituent    molecule               product                        bond dissociation enthalpy (kcal/mol)
dimethylamino  CN(C)c1ccc(C=O)s1      CN(C)c1c[c]c(C=O)s1 + [H]      115.3
cyclopropyl    O=Cc1ccc(C2CC2)s1      O=Cc1[c]cc(C2CC2)s1 + [H]      115.7
benzyl         O=Cc1ccc(Cc2ccccc2)s1  O=Cc1[c]cc(Cc2ccccc2)s1 + [H]  115.7
acetoxy        CC(=O)Oc1ccc(C=O)s1    CC(=O)Oc1c[c]c(C=O)s1 + [H]    115.7
hydroxy        O=Cc1ccc(O)s1          O=Cc1[c]cc(O)s1 + [H]          115.7
hydroxymethyl  O=Cc1ccc(CO)s1         O=Cc1[c]cc(CO)s1 + [H]         115.8
H              O=Cc1cccs1             O=Cc1[c]ccs1 + [H]             116.0
formyl         O=Cc1ccc(C=O)s1        O=Cc1[c]cc(C=O)s1 + [H]        116.2
ethynyl        C#Cc1ccc(C=O)s1        C#Cc1c[c]c(C=O)s1 + [H]        116.2

substituent      molecule                        product                                 bond dissociation enthalpy (kcal/mol)
tert-butyl       CC(C)(C)c1cccc(C(F)(F)F)n1      CC(C)(C)c1c[c]cc(C(F)(F)F)n1 + [H]      111.7
isopropyl        CC(C)c1cccc(C(F)(F)F)n1         CC(C)c1c[c]cc(C(F)(F)F)n1 + [H]         112.5
ethyl            CCc1cccc(C(F)(F)F)n1            CCc1c[c]cc(C(F)(F)F)n1 + [H]            112.5
cyclopropyl      FC(F)(F)c1cccc(C2CC2)n1         FC(F)(F)c1c[c]cc(C2CC2)n1 + [H]         112.6
phenyl           FC(F)(F)c1cccc(-c2ccccc2)n1     FC(F)(F)c1c[c]cc(-c2ccccc2)n1 + [H]     112.7
vinyl            C=Cc1cccc(C(F)(F)F)n1           C=Cc1c[c]cc(C(F)(F)F)n1 + [H]           112.7
amino            Nc1cccc(C(F)(F)F)n1             Nc1c[c]cc(C(F)(F)F)n1 + [H]             112.7
H                FC(F)(F)c1ccccn1                FC(F)(F)c1c[c]ccn1 + [H]                112.7
mercapto         FC(F)(F)c1cccc(S)n1             FC(F)(F)c1c[c]cc(S)n1 + [H]             112.9
hydroxymethyl    OCc1cccc(C(F)(F)F)n1            OCc1c[c]cc(C(F)(F)F)n1 + [H]            113.0
acetamido        CC(=O)Nc1cccc(C(F)(F)F)n1       CC(=O)Nc1c[c]cc(C(F)(F)F)n1 + [H]       113.0
ethynyl          C#Cc1cccc(C(F)(F)F)n1           C#Cc1c[c]cc(C(F)(F)F)n1 + [H]           113.1
methoxycarbonyl  COC(=O)c1cccc(C(F)(F)F)n1       COC(=O)c1c[c]cc(C(F)(F)F)n1 + [H]       113.1
carbamoyl        NC(=O)c1cccc(C(F)(F)F)n1        NC(=O)c1c[c]cc(C(F)(F)F)n1 + [H]        113.1
bromo            FC(F)(F)c1cccc(Br)n1            FC(F)(F)c1c[c]cc(Br)n1 + [H]            113.1
hydroxy          Oc1cccc(C(F)(F)F)n1             Oc1c[c]cc(C(F)(F)F)n1 + [H]             113.3
acetoxy          CC(=O)Oc1cccc(C(F)(F)F)n1       CC(=O)Oc1c[c]cc(C(F)(F)F)n1 + [H]       113.4
trifluoromethyl  FC(F)(F)c1cccc(C(F)(F)F)n1      FC(F)(F)c1c[c]cc(C(F)(F)F)n1 + [H]      113.5
cyano            N#Cc1cccc(C(F)(F)F)n1           N#Cc1c[c]cc(C(F)(F)F)n1 + [H]           113.6
nitro            O=[N+]([O-])c1cccc(C(F)(F)F)n1  O=[N+]([O-])c1c[c]cc(C(F)(F)F)n1 + [H]  113.9

substituent      molecule                    product                           bond dissociation enthalpy (kcal/mol)
fluoro           O=C(CC(F)(F)F)NCF           O=[C]CC(F)(F)F + [NH]CF           96.6
chloro           O=C(CC(F)(F)F)NCCl          O=[C]CC(F)(F)F + [NH]CCl          97.1
bromo            O=C(CC(F)(F)F)NCBr          O=[C]CC(F)(F)F + [NH]CBr          97.4
mercapto         O=C(CC(F)(F)F)NCS           O=[C]CC(F)(F)F + [NH]CS           97.9
H                CNC(=O)CC(F)(F)F            C[NH] + O=[C]CC(F)(F)F            98.3
trifluoromethyl  O=C(CC(F)(F)F)NCC(F)(F)F    O=[C]CC(F)(F)F + [NH]CC(F)(F)F    98.5
cyclopropyl      O=C(CC(F)(F)F)NCC1CC1       O=[C]CC(F)(F)F + [NH]CC1CC1       98.5
methylthio       CSCNC(=O)CC(F)(F)F          CSC[NH] + O=[C]CC(F)(F)F          98.5
amino            NCNC(=O)CC(F)(F)F           [NH]CN + O=[C]CC(F)(F)F           98.6
ethyl            CCCNC(=O)CC(F)(F)F          CCC[NH] + O=[C]CC(F)(F)F          98.7
vinyl            C=CCNC(=O)CC(F)(F)F         C=CC[NH] + O=[C]CC(F)(F)F         98.7
cyanomethyl      N#CCCNC(=O)CC(F)(F)F        N#CCC[NH] + O=[C]CC(F)(F)F        98.9
formyl           O=CCNC(=O)CC(F)(F)F         [NH]CC=O + O=[C]CC(F)(F)F         98.9
methylsulfonyl   CS(=O)(=O)CNC(=O)CC(F)(F)F  CS(=O)(=O)C[NH] + O=[C]CC(F)(F)F  99.0
aminomethyl      NCCNC(=O)CC(F)(F)F          [NH]CCN + O=[C]CC(F)(F)F          99.1
dimethylamino    CN(C)CNC(=O)CC(F)(F)F       CN(C)C[NH] + O=[C]CC(F)(F)F       99.1
acetyl           CC(=O)CNC(=O)CC(F)(F)F      CC(=O)C[NH] + O=[C]CC(F)(F)F      99.2
methoxymethyl    COCCNC(=O)CC(F)(F)F         COCC[NH] + O=[C]CC(F)(F)F         99.8
benzyl           O=C(CC(F)(F)F)NCCc1ccccc1   O=[C]CC(F)(F)F + [NH]CCc1ccccc1   100.0
acetamido        CC(=O)NCNC(=O)CC(F)(F)F     CC(=O)NC[NH] + O=[C]CC(F)(F)F     100.6